# Electron affinities of radicals, calculated (isolated molecules, 298.15 K, from a machine-learned potential, ±0.5 kcal/mol)

radical: anion; electron affinity (kcal/mol)
- C=CCC=C[CH]C(C)=O: C=CCC=C[CH-]C(C)=O; 40.6
- [CH2]C(=O)CC=CCC=C: C=CCC=CCC([CH2-])=O; 45.6